Calculated enthalpies of homolysis (isolated molecules, 298.15 K, ±2 kJ/mol)

O=CCCc1ccc(F)cc1:

bond,radicals formed,enthalpy of homolysis (kJ/mol)
C-C,[CH2]C=O + [CH2]c1ccc(F)cc1,296.7
C-C,[CH]=O (formyl radical) + [CH2]Cc1ccc(F)cc1,352.1
C-H,O=CC[CH]c1ccc(F)cc1 + [H] (hydrogen atom),372.2
C-H,O=[C]CCc1ccc(F)cc1 + [H] (hydrogen atom),373.6
C-H,O=C[CH]Cc1ccc(F)cc1 + [H] (hydrogen atom),378.9
C-C,[CH2]CC=O + Fc1cc[c]cc1,432.3
C-H,O=CCCc1[c]cc(F)cc1 + [H] (hydrogen atom),470.7
C-H,O=CCCc1c[c]c(F)cc1 + [H] (hydrogen atom),481.2
C-F,O=CCCc1cc[c]cc1 + [F] (fluorine atom),529.9

NC(NC(=O)c1ccccc1)c1ccccc1:

bond,radicals formed,enthalpy of homolysis (kJ/mol)
C-N,[NH2] (amino radical) + O=C(N[CH]c1ccccc1)c1ccccc1,303.5
C-H,N[C](NC(=O)c1ccccc1)c1ccccc1 + [H] (hydrogen atom),333.0
C-N,N[CH]c1ccccc1 + [NH]C(=O)c1ccccc1,334.3
C-C,N[CH]NC(=O)c1ccccc1 + [c]1ccccc1 (phenyl radical),405.1
C-N,[NH]C(N)c1ccccc1 + O=[C]c1ccccc1,411.0
C-C,NC(N[C]=O)c1ccccc1 + [c]1ccccc1 (phenyl radical),424.2
N-H,[NH]C(NC(=O)c1ccccc1)c1ccccc1 + [H] (hydrogen atom),428.1
N-H,NC([N]C(=O)c1ccccc1)c1ccccc1 + [H] (hydrogen atom),443.7
C-H,NC(NC(=O)c1ccccc1)c1[c]cccc1 + [H] (hydrogen atom),467.4
C-H,NC(NC(=O)c1[c]cccc1)c1ccccc1 + [H] (hydrogen atom),468.8
C-H,NC(NC(=O)c1ccccc1)c1c[c]ccc1 + [H] (hydrogen atom),472.0
C-H,NC(NC(=O)c1c[c]ccc1)c1ccccc1 + [H] (hydrogen atom),472.8
C-H,NC(NC(=O)c1cc[c]cc1)c1ccccc1 + [H] (hydrogen atom),473.3
C-H,NC(NC(=O)c1ccccc1)c1cc[c]cc1 + [H] (hydrogen atom),473.6

C=CCC(O)C(O)CC(F)(F)F:

bond,radicals formed,enthalpy of homolysis (kJ/mol)
C-C,[CH2]C=C (allyl radical) + O[CH]C(O)CC(F)(F)F,308.6
C-C,C=CC[CH]O + O[CH]CC(F)(F)F,352.8
C-H,C=C[CH]C(O)C(O)CC(F)(F)F + [H] (hydrogen atom),365.6
C-C,C=CCC(O)[CH]O + [CH2]C(F)(F)F,371.6
C-H,C=CCC(O)[C](O)CC(F)(F)F + [H] (hydrogen atom),393.7
C-H,C=CC[C](O)C(O)CC(F)(F)F + [H] (hydrogen atom),398.8
C-O,C=CCC(O)[CH]CC(F)(F)F + [OH] (hydroxyl radical),403.8
C-O,C=CC[CH]C(O)CC(F)(F)F + [OH] (hydroxyl radical),411.9
C-C,[CH2]C(O)C(O)CC=C + F[C](F)F,421.8
C-C,[CH]=C (vinyl radical) + [CH2]C(O)C(O)CC(F)(F)F,422.9
C-H,C=CCC(O)C(O)[CH]C(F)(F)F + [H] (hydrogen atom),427.0
C-H,C=[C]CC(O)C(O)CC(F)(F)F + [H] (hydrogen atom),451.6
O-H,C=CCC(O)C([O])CC(F)(F)F + [H] (hydrogen atom),453.7
O-H,C=CCC([O])C(O)CC(F)(F)F + [H] (hydrogen atom),454.8
C-H,[CH]=CCC(O)C(O)CC(F)(F)F + [H] (hydrogen atom),465.5
C-F,C=CCC(O)C(O)C[C](F)F + [F] (fluorine atom),531.1

ClC1COC(c2ccccc2)C1:

bond,radicals formed,enthalpy of homolysis (kJ/mol)
C-H,ClC1CO[C](c2ccccc2)C1 + [H] (hydrogen atom),342.0
C-Cl,[Cl] (chlorine atom) + [CH]1COC(c2ccccc2)C1,348.0
C-H,ClC1[CH]OC(c2ccccc2)C1 + [H] (hydrogen atom),378.8
C-H,Cl[C]1COC(c2ccccc2)C1 + [H] (hydrogen atom),405.3
C-H,ClC1[CH]C(c2ccccc2)OC1 + [H] (hydrogen atom),409.3
C-C,ClC1C[CH]OC1 + [c]1ccccc1 (phenyl radical),413.0
C-H,ClC1COC(c2c[c]ccc2)C1 + [H] (hydrogen atom),471.6
C-H,ClC1COC(c2[c]cccc2)C1 + [H] (hydrogen atom),472.0
C-H,ClC1COC(c2cc[c]cc2)C1 + [H] (hydrogen atom),472.6

NC=CC(=O)CC1CCC1:

bond,radicals formed,enthalpy of homolysis (kJ/mol)
C-C,[CH2]C(=O)C=CN + [CH]1CCC1,353.6
C-C,NC=C[C]=O + [CH2]C1CCC1,355.0
C-H,NC=CC(=O)[CH]C1CCC1 + [H] (hydrogen atom),379.6
N-H,[NH]C=CC(=O)CC1CCC1 + [H] (hydrogen atom),398.8
C-H,NC=CC(=O)C[C]1CCC1 + [H] (hydrogen atom),413.2
C-H,NC=CC(=O)CC1C[CH]C1 + [H] (hydrogen atom),418.1
C-H,NC=CC(=O)CC1[CH]CC1 + [H] (hydrogen atom),419.4
C-C,[CH]=CN + O=[C]CC1CCC1,445.6
C-H,N[C]=CC(=O)CC1CCC1 + [H] (hydrogen atom),455.3
C-N,[NH2] (amino radical) + [CH]=CC(=O)CC1CCC1,465.2
C-H,NC=[C]C(=O)CC1CCC1 + [H] (hydrogen atom),481.8

C1Oc2snnc2CS1:

bond,radicals formed,enthalpy of homolysis (kJ/mol)
C-H,[CH]1SCOc2snnc21 + [H] (hydrogen atom),356.9
C-H,[CH]1Oc2snnc2CS1 + [H] (hydrogen atom),389.5

O=C1OCC1C1CC1:

bond,radicals formed,enthalpy of homolysis (kJ/mol)
C-H,O=C1OC[C]1C1CC1 + [H] (hydrogen atom),389.9
C-C,O=C1[CH]CO1 + [CH]1CC1,415.5
C-H,O=C1O[CH]C1C1CC1 + [H] (hydrogen atom),426.9
C-H,O=C1OCC1[C]1CC1 + [H] (hydrogen atom),442.6
C-H,O=C1OCC1C1[CH]C1 + [H] (hydrogen atom),456.5

CP(C)CC(=O)SCCF:

bond,radicals formed,enthalpy of homolysis (kJ/mol)
C-P,C[P]C + [CH2]C(=O)SCCF,293.1
C-S,CP(C)CC(=O)[S] + [CH2]CF,306.7
C-P,[CH3] (methyl radical) + C[P]CC(=O)SCCF,312.6
C-S,CP(C)C[C]=O + FCC[S],318.9
C-C,[CH2]P(C)C + O=[C]SCCF,336.6
C-C,[CH2]SC(=O)CP(C)C + [CH2]F,359.2
C-H,CP(C)[CH]C(=O)SCCF + [H] (hydrogen atom),374.1
C-H,CP(C)CC(=O)S[CH]CF + [H] (hydrogen atom),403.6
C-H,[CH2]P(C)CC(=O)SCCF + [H] (hydrogen atom),409.1
C-H,CP(C)CC(=O)SC[CH]F + [H] (hydrogen atom),411.2
C-F,[CH2]CSC(=O)CP(C)C + [F] (fluorine atom),467.9